**Bonds broken and formed (calculated, isolated molecules, 298.15 K, bond dissociation enthalpies in kJ/mol, machine-learned potential, ±2 kJ/mol)**

NCn1cnnn1 + ammonia (N) → NCN + c1nnn[nH]1; broken C-N in NCn1cnnn1 397.5, N-H in ammonia (N) 448.6; formed C-N in NCN 342.5, N-H in c1nnn[nH]1 466.9; ΔH 846.1 - 809.4 = 36.7 kJ/mol

SCCCc1ccccc1 + hydrogen chloride (Cl) → ClCCCc1ccccc1 + hydrogen sulfide (S); broken C-S in SCCCc1ccccc1 315.8, Cl-H in hydrogen chloride (Cl) 431.1; formed C-Cl in ClCCCc1ccccc1 359.8, S-H in hydrogen sulfide (S) 380.5; ΔH 746.9 - 740.3 = 6.6 kJ/mol